Computed forces (±0.9 kJ/mol/Å), one bond to hydrogen stretched or pressed. Atoms in the order of the SMILES, hydrogens last

molecule	bond	relaxed length (Å)	length (Å)	force on H, away from its neighbour (kJ/mol/Å)	energy above the relaxed shape (kJ/mol)
OC/C=C/C=C/C=C\Cc1ccccc1	C11–H27	1.083	0.953	638.9	36.5
C/C(C=O)=C/CC(=O)O	C1–H10	1.088	0.957	625.2	35.9
C=CO[C@H](C)/C=C\C(=O)OC	C2–H14	1.081	0.994	380.7	15.1
C=C[C@H]1C(=O)NC(=O)[C@@H]1[SiH3]	Si10–H18	1.476	1.624	-189.3	15.6
CN(C)[C@H](Br)CCc1ccc(C#N)cc1	C1–H18	1.095	1.203	-241.3	14.5
C[S@](=O)C[C@H](Br)C1CC1	C1–H12	1.088	1.415	-435.8	96.4